A relaxed molecule, calculated positions (nm). Atoms in the order of the SMILES, hydrogens last

O/N=C\COc1ccccc1

{"atoms": ["O", "N", "C", "C", "O", "C", "C", "C", "C", "C", "C", "H", "H", "H", "H", "H", "H", "H", "H", "H"],
 "positions": [[-0.0428, 0.391, -0.1344], [-0.1385, 0.3231, -0.2118], [-0.1376, 0.1991, -0.1831], [-0.048, 0.136, -0.0817], [-0.0809, -0.0015, -0.0786], [-0.0109, -0.0795, 0.0086], [-0.0457, -0.2147, 0.0095], [0.0197, -0.3021, 0.0945], [0.1203, -0.2564, 0.1795], [0.1542, -0.122, 0.178], [0.0892, -0.0325, 0.093], [-0.0532, 0.4818, -0.1635], [-0.2077, 0.1372, -0.2373], [-0.0634, 0.1826, 0.016], [0.0567, 0.151, -0.1095], [-0.1239, -0.2485, -0.057], [-0.0079, -0.4066, 0.0946], [0.1711, -0.3247, 0.2459], [0.2319, -0.085, 0.2434], [0.1173, 0.0717, 0.0938]]}